Conformers of CC(=O)NC[C@@](N)(C#N)c1ccco1 (computed, gas phase, atoms numbered as in the SMILES, hydrogens last, ±0.1 kcal/mol)

conformer: shape | ΔE (kcal/mol)
1: C1-C2-N4-C5 -173°; C2-N4-C5-C6 118°; N4-C5-C6-N7 55°; C5-C6-N7-H21 -166°; C5-C6-C10-C11 -17° | 0.00
2: C1-C2-N4-C5 -179°; C2-N4-C5-C6 81°; N4-C5-C6-N7 -83°; C5-C6-N7-H21 37°; C5-C6-C10-C11 108°; hydrogen bond N7-H···O3 2.05 Å | 0.06
3: C1-C2-N4-C5 -177°; C2-N4-C5-C6 79°; N4-C5-C6-N7 -84°; C5-C6-N7-H21 162°; C5-C6-C10-C11 108°; hydrogen bond N7-H···O3 2.04 Å | 0.21
4: C1-C2-N4-C5 175°; C2-N4-C5-C6 -90°; N4-C5-C6-N7 53°; C5-C6-N7-H21 41°; C5-C6-C10-C11 108° | 0.27
5: C1-C2-N4-C5 176°; C2-N4-C5-C6 -95°; N4-C5-C6-N7 -175°; C5-C6-N7-H21 -68°; C5-C6-C10-C11 -105° | 1.04